## Conformers, computed (gas phase, atoms numbered as in the SMILES, hydrogens last, ±0.004 eV)

### NC(=O)[C@@H](C(=O)c1nn[nH]n1)[N+](=O)[O-]

conformer: shape | ΔE (eV)
1: H15-N1-C2-O3 -6°; N1-C2-C4-C5 -156°; C2-C4-C5-O6 -118°; C4-C5-C7-N8 4°; C2-C4-N12-O13 -139°; hydrogen bond N1-H···O14 2.00 Å | 0.000
2: H15-N1-C2-O3 -179°; N1-C2-C4-C5 -157°; C2-C4-C5-O6 -118°; C4-C5-C7-N8 -178°; C2-C4-N12-O13 -136°; hydrogen bond N1-H···O14 2.01 Å | 0.056
3: H15-N1-C2-O3 -167°; N1-C2-C4-C5 -85°; C2-C4-C5-O6 4°; C4-C5-C7-N8 6°; C2-C4-N12-O13 -85°; hydrogen bond N1-H···O13 2.29 Å | 0.056
4: H15-N1-C2-O3 -13°; N1-C2-C4-C5 -176°; C2-C4-C5-O6 105°; C4-C5-C7-N8 -13°; C2-C4-N12-O13 161° | 0.110
5: H15-N1-C2-O3 -12°; N1-C2-C4-C5 -122°; C2-C4-C5-O6 -141°; C4-C5-C7-N8 0°; C2-C4-N12-O13 114°; hydrogen bond N1-H···O14 2.20 Å | 0.136

### C=C[C@@H](CCO)C[C@@H](C)C=C

1: C1-C2-C3-C4 114°; C2-C3-C4-C5 -65°; C3-C4-C5-O6 -62°; C4-C5-O6-H20 177°; C2-C3-C7-C8 58° | 0.000
2: C1-C2-C3-C4 118°; C2-C3-C4-C5 -53°; C3-C4-C5-O6 -56°; C4-C5-O6-H20 77°; C2-C3-C7-C8 59° | 0.005
3: C1-C2-C3-C4 122°; C2-C3-C4-C5 -60°; C3-C4-C5-O6 -176°; C4-C5-O6-H20 -177°; C2-C3-C7-C8 175° | 0.009
4: C1-C2-C3-C4 118°; C2-C3-C4-C5 -63°; C3-C4-C5-O6 -176°; C4-C5-O6-H20 -176°; C2-C3-C7-C8 58° | 0.033
5: C1-C2-C3-C4 113°; C2-C3-C4-C5 -175°; C3-C4-C5-O6 56°; C4-C5-O6-H20 62°; C2-C3-C7-C8 56° | 0.047

### N#CCCNC(=O)[C@@H](N)C=O

1: C2-C3-C4-N5 -59°; C3-C4-N5-C6 -72°; C4-N5-C6-O7 -4°; N5-C6-C8-N9 -8°; C6-C8-N9-H18 134°; hydrogen bond N5-H···N9 2.16 Å; hydrogen bond N9-H···O11 2.17 Å | 0.000
2: C2-C3-C4-N5 62°; C3-C4-N5-C6 76°; C4-N5-C6-O7 2°; N5-C6-C8-N9 -3°; C6-C8-N9-H18 130°; hydrogen bond N5-H···N9 2.17 Å; hydrogen bond N9-H···O11 2.16 Å | 0.022
3: C2-C3-C4-N5 179°; C3-C4-N5-C6 75°; C4-N5-C6-O7 -1°; N5-C6-C8-N9 -5°; C6-C8-N9-H18 -110°; hydrogen bond N5-H···N9 2.16 Å; hydrogen bond N9-H···O11 2.15 Å | 0.049